## Weakest bonds of unstable molecules, computed (isolated molecules, 298.15 K, machine-learned potential, ±0.02 eV)

molecule: weakest bond; bond dissociation enthalpy (eV)
C#CC1CC(=O)N([N+](=O)[O-])C1: N-N; 1.988
O=C(OO)c1ccc(F)o1: O-O; 1.984